# Reaction energies (calculated, gas phase, 298.15 K, ±3 kJ/mol)

reaction	type	heat of reaction (kJ/mol)	Gibbs energy of reaction (kJ/mol)
CP(C)n1cncn1 + ClCl = CP(C)n1ncnc1Cl + Cl	chlorination of the aromatic ring	-108	-105
CP(C)n1cncn1 + ClCl = CP(C)n1cnc(Cl)n1 + Cl	chlorination of the aromatic ring	-114	-112
CP(C)n1cnnc1 + O[N+](=O)[O-] = CP(C)n1cnnc1[N+](=O)[O-] + O	nitration of the aromatic ring with nitric acid	-87	-77
CP(C)n1cnnc1 + ClCl = CP(CCl)n1cnnc1 + Cl	chlorination of a saturated carbon	-105	-102
CP(C)n1nccn1 + ClCl = CP(CCl)n1nccn1 + Cl	chlorination of a saturated carbon	-105	-103
CP(C)n1nccn1 + O[N+](=O)[O-] = CP(C)n1ncc([N+](=O)[O-])n1 + O	nitration of the aromatic ring with nitric acid	-101	-96